Bond lengths and angles, computed (gas phase, atoms numbered as in the SMILES, hydrogens last)

C=C(CO/C=C/Cl)[N+](=O)[O-]

bond,length (Å)
C1=C2,1.325
C2-C3,1.495
C3-O4,1.412
O4-C5,1.355
C5=C6,1.333
C6-Cl7,1.725
C2-N8,1.468
N8=O9,1.218
N8-O10,1.227
C1-H11,1.078
C1-H12,1.078
C3-H13,1.093
C3-H14,1.093
C5-H15,1.079
C6-H16,1.076

angle,value (degrees)
C1-C2-C3,127.4
C1-C2-N8,119.1
C3-C2-N8,113.5
C2-C3-O4,107.2
C3-O4-C5,115.5
O4-C5-C6,126.5
C5-C6-Cl7,119.8
C2-N8-O9,119.1
C2-N8-O10,115.8
O9-N8-O10,125.1

C=C(CO/C=C\Cl)[N+](=O)[O-]

bond,length (Å)
C1=C2,1.326
C2-C3,1.503
C3-O4,1.414
O4-C5,1.355
C5=C6,1.330
C6-Cl7,1.718
C2-N8,1.468
N8=O9,1.227
N8-O10,1.218
C1-H11,1.079
C1-H12,1.078
C3-H13,1.087
C3-H14,1.092
C5-H15,1.084
C6-H16,1.076

angle,value (degrees)
C1-C2-C3,126.8
C1-C2-N8,119.2
C3-C2-N8,114.0
C2-C3-O4,110.2
C3-O4-C5,114.4
O4-C5-C6,122.6
C5-C6-Cl7,122.5
C2-N8-O9,115.6
C2-N8-O10,119.4
O9-N8-O10,125.1

CCNC(=O)[C@@](N)(C(N)=O)[C@@H]1CCCN[C@@H]1C#CN

bond,length (Å)
C1-C2,1.520
C2-N3,1.452
N3-C4,1.341
C4=O5,1.224
C4-C6,1.550
C6-N7,1.456
C6-C8,1.544
C8-N9,1.338
C8=O10,1.227
C6-C11,1.550
C11-C12,1.527
C12-C13,1.527
C13-C14,1.519
C14-N15,1.462
N15-C16,1.468
C16-C17,1.477
C17#C18,1.208
C18-N19,1.361
C16-C11,1.538
C1-H20,1.088
C1-H21,1.089
C1-H22,1.089
C2-H23,1.089
C2-H24,1.088
N3-H25,1.011
N7-H26,1.010
N7-H27,1.016
N9-H28,1.008
N9-H29,1.002
C11-H30,1.091
C12-H31,1.094
C12-H32,1.091
C13-H33,1.092
C13-H34,1.091
C14-H35,1.089
C14-H36,1.099
N15-H37,1.012
C16-H38,1.092
N19-H39,1.008
N19-H40,1.008

angle,value (degrees)
C1-C2-N3,112.1
C2-N3-C4,121.1
N3-C4-O5,123.6
N3-C4-C6,115.9
O5-C4-C6,120.4
C4-C6-N7,107.9
C4-C6-C8,108.7
C4-C6-C11,108.1
N7-C6-C8,110.6
N7-C6-C11,115.1
C8-C6-C11,106.4
C6-C8-N9,114.4
C6-C8-O10,121.7
N9-C8-O10,123.9